Calculated conformers (gas phase, atoms numbered as in the SMILES, hydrogens last, ±0.004 eV):

CS[C@@H]1CNC[C@]1(SC)S(=O)(=O)Nc1ccncn1

conformer: shape | energy above the lowest (eV)
1: C1-S2-C3-C4 -172°; C6-C7-S8-C9 -45°; C6-C7-S10-O11 177°; C7-S10-N13-C14 -104°; S10-N13-C14-C15 -38°; hydrogen bond N13-H···N5 2.08 Å | 0.000
2: C1-S2-C3-C4 32°; C6-C7-S8-C9 164°; C6-C7-S10-O11 167°; C7-S10-N13-C14 -82°; S10-N13-C14-C15 -37° | 0.036
3: C1-S2-C3-C4 -62°; C6-C7-S8-C9 163°; C6-C7-S10-O11 -54°; C7-S10-N13-C14 -83°; S10-N13-C14-C15 -36° | 0.052
4: C1-S2-C3-C4 54°; C6-C7-S8-C9 -45°; C6-C7-S10-O11 -59°; C7-S10-N13-C14 91°; S10-N13-C14-C15 51° | 0.067
5: C1-S2-C3-C4 -72°; C6-C7-S8-C9 -45°; C6-C7-S10-O11 -61°; C7-S10-N13-C14 88°; S10-N13-C14-C15 55° | 0.069

C#CCC[C@@H](C(=O)O)C(F)(F)F

1: C2-C3-C4-C5 59°; C3-C4-C5-C6 65°; C4-C5-C6-O7 30°; C5-C6-O8-H19 -179°; C4-C5-C9-F10 62° | 0.000
2: C2-C3-C4-C5 179°; C3-C4-C5-C6 66°; C4-C5-C6-O7 39°; C5-C6-O8-H19 -179°; C4-C5-C9-F10 -56° | 0.053
3: C2-C3-C4-C5 -57°; C3-C4-C5-C6 173°; C4-C5-C6-O7 50°; C5-C6-O8-H19 -180°; C4-C5-C9-F10 -168° | 0.066
4: C2-C3-C4-C5 -58°; C3-C4-C5-C6 86°; C4-C5-C6-O7 40°; C5-C6-O8-H19 -178°; C4-C5-C9-F10 66° | 0.067
5: C2-C3-C4-C5 -66°; C3-C4-C5-C6 73°; C4-C5-C6-O7 -129°; C5-C6-O8-H19 180°; C4-C5-C9-F10 -52° | 0.098

C[C@@]1(C(F)F)CCC[C@@H](OC(=O)c2nncs2)C1

1: C1-C2-C3-F4 180°; C8-C9-O10-C11 -81°; C9-O10-C11-O12 -2°; O10-C11-C13-N14 -4°; C1 on C2 axial; C3 on C2 equatorial; O10 on C9 axial | 0.000
2: C1-C2-C3-F4 -59°; C8-C9-O10-C11 -159°; C9-O10-C11-O12 3°; O10-C11-C13-N14 3°; C1 on C2 axial; C3 on C2 equatorial; O10 on C9 axial | 0.006
3: C1-C2-C3-F4 58°; C8-C9-O10-C11 -82°; C9-O10-C11-O12 -1°; O10-C11-C13-N14 -2°; C1 on C2 equatorial; C3 on C2 axial; O10 on C9 equatorial | 0.031
4: C1-C2-C3-F4 -60°; C8-C9-O10-C11 -158°; C9-O10-C11-O12 0°; O10-C11-C13-N14 1°; C1 on C2 equatorial; C3 on C2 axial; O10 on C9 equatorial | 0.058
5: C1-C2-C3-F4 -59°; C8-C9-O10-C11 -157°; C9-O10-C11-O12 1°; O10-C11-C13-N14 -177°; C1 on C2 axial; C3 on C2 equatorial; O10 on C9 axial | 0.078